Electron affinities of radicals, computed (isolated molecules, 298.15 K, ±0.5 kcal/mol)

radical,anion,electron affinity (kcal/mol)
[NH]C(=O)C=CC=CB(O)O,[NH-]C(=O)C=CC=CB(O)O,74.3
NC(=O)C=CC=CB([O])O,NC(=O)C=CC=CB([O-])O,80.2
[NH]C(=O)C=CC=CC=O,[NH-]C(=O)C=CC=CC=O,80.2